## Computed enthalpies of isomers (isolated molecules, 298.15 K)

### C12H15ClO (±3 kJ/mol)

isomer	relative enthalpy (kJ/mol)
CC(=O)CC[C@H](Cl)Cc1ccccc1	0
C=CC[C@H](Cl)Cc1ccc(OC)cc1	111
C=CCC[C@H](Cl)c1ccc(OC)cc1	115
Cl[C@H](CC1CCC1)Oc1ccccc1	120

### C14H15F3 (±1.1 kJ/mol)

isomer	relative enthalpy (kJ/mol)
C=CC[C@H]1CC[C@@H]1c1ccc(C(F)(F)F)cc1	0
C=CC[C@H]1CC[C@H]1c1ccc(C(F)(F)F)cc1	6